## Conformers, calculated (gas phase, atoms numbered as in the SMILES, hydrogens last, machine-learned potential, ±0.1 kcal/mol)

### NC[C@H]1CC[C@H]1c1ccc([N+](=O)[O-])cc1

{"conformer": "1", "shape": "H16-N1-C2-C3 -69°; N1-C2-C3-C4 -179°; C5-C6-C7-C8 12°; C9-C10-N11-O12 -1°", "relative_energy_kcal_per_mol": 0.00}
{"conformer": "2", "shape": "H16-N1-C2-C3 164°; N1-C2-C3-C4 -48°; C5-C6-C7-C8 165°; C9-C10-N11-O12 0°", "relative_energy_kcal_per_mol": 0.19}
{"conformer": "3", "shape": "H16-N1-C2-C3 66°; N1-C2-C3-C4 69°; C5-C6-C7-C8 169°; C9-C10-N11-O12 179°", "relative_energy_kcal_per_mol": 0.43}
{"conformer": "4", "shape": "H16-N1-C2-C3 -64°; N1-C2-C3-C4 75°; C5-C6-C7-C8 166°; C9-C10-N11-O12 180°", "relative_energy_kcal_per_mol": 0.47}
{"conformer": "5", "shape": "H16-N1-C2-C3 -56°; N1-C2-C3-C4 72°; C5-C6-C7-C8 -14°; C9-C10-N11-O12 180°", "relative_energy_kcal_per_mol": 0.61}

### O/N=C/CNc1cccc(F)c1

{"conformer": "1", "shape": "H13-O1-N2-C3 -179°; N2-C3-C4-N5 -7°; C3-C4-N5-C6 166°; C4-N5-C6-C7 -166°", "relative_energy_kcal_per_mol": 0.00}
{"conformer": "2", "shape": "H13-O1-N2-C3 -178°; N2-C3-C4-N5 -126°; C3-C4-N5-C6 84°; C4-N5-C6-C7 165°", "relative_energy_kcal_per_mol": 0.56}
{"conformer": "3", "shape": "H13-O1-N2-C3 179°; N2-C3-C4-N5 -117°; C3-C4-N5-C6 -178°; C4-N5-C6-C7 -163°", "relative_energy_kcal_per_mol": 0.87}
{"conformer": "4", "shape": "H13-O1-N2-C3 178°; N2-C3-C4-N5 123°; C3-C4-N5-C6 -62°; C4-N5-C6-C7 -19°", "relative_energy_kcal_per_mol": 0.91}
{"conformer": "5", "shape": "H13-O1-N2-C3 180°; N2-C3-C4-N5 -120°; C3-C4-N5-C6 -66°; C4-N5-C6-C7 -23°", "relative_energy_kcal_per_mol": 1.00}

### O/N=C\CNc1cccc(F)c1

{"conformer": "1", "shape": "H13-O1-N2-C3 179°; N2-C3-C4-N5 -176°; C3-C4-N5-C6 81°; C4-N5-C6-C7 165°", "relative_energy_kcal_per_mol": 0.00}
{"conformer": "2", "shape": "H13-O1-N2-C3 -179°; N2-C3-C4-N5 174°; C3-C4-N5-C6 -82°; C4-N5-C6-C7 18°", "relative_energy_kcal_per_mol": 0.04}
{"conformer": "3", "shape": "H13-O1-N2-C3 -178°; N2-C3-C4-N5 -66°; C3-C4-N5-C6 -63°; C4-N5-C6-C7 160°", "relative_energy_kcal_per_mol": 0.36}
{"conformer": "4", "shape": "H13-O1-N2-C3 -178°; N2-C3-C4-N5 135°; C3-C4-N5-C6 -61°; C4-N5-C6-C7 -18°", "relative_energy_kcal_per_mol": 0.52}
{"conformer": "5", "shape": "H13-O1-N2-C3 177°; N2-C3-C4-N5 68°; C3-C4-N5-C6 -178°; C4-N5-C6-C7 -18°; hydrogen bond N5-H···O1 2.30 Å", "relative_energy_kcal_per_mol": 1.00}

### CP(C)/C=N/OC(=O)CCc1ccccc1

{"conformer": "1", "shape": "C1-P2-C4-N5 121°; C4-N5-O6-C7 176°; N5-O6-C7-O8 -1°; O6-C7-C9-C10 145°; C7-C9-C10-C11 -68°", "relative_energy_kcal_per_mol": 0.00}
{"conformer": "2", "shape": "C1-P2-C4-N5 120°; C4-N5-O6-C7 179°; N5-O6-C7-O8 0°; O6-C7-C9-C10 -144°; C7-C9-C10-C11 68°", "relative_energy_kcal_per_mol": 0.11}
{"conformer": "3", "shape": "C1-P2-C4-N5 -17°; C4-N5-O6-C7 -174°; N5-O6-C7-O8 1°; O6-C7-C9-C10 151°; C7-C9-C10-C11 -71°", "relative_energy_kcal_per_mol": 0.12}
{"conformer": "4", "shape": "C1-P2-C4-N5 121°; C4-N5-O6-C7 172°; N5-O6-C7-O8 -3°; O6-C7-C9-C10 171°; C7-C9-C10-C11 -178°", "relative_energy_kcal_per_mol": 0.55}
{"conformer": "5", "shape": "C1-P2-C4-N5 124°; C4-N5-O6-C7 -179°; N5-O6-C7-O8 -180°; O6-C7-C9-C10 -172°; C7-C9-C10-C11 78°", "relative_energy_kcal_per_mol": 0.68}